**Tautomeric equilibria, computed (isolated molecules, 298.15 K, machine-learned potential, ±0.4 kcal/mol)**

tautomer A: tautomer B; ΔH (A to B) (kcal/mol); ΔG (A to B) (kcal/mol)
CCC(C=O)CC(=O)O: CCC(=CO)CC(=O)O; 5.7; 6.5
CCC(C=O)CC(=O)O: CCC(C=C(O)O)=CO; 26.9; 27.4
CCC(C=O)CC(=O)O: CCC(C=O)C=C(O)O; 21.4; 22.2